## Bridge cut from silicon, H60Si46, heated, 1.5 ps at each temperature, calculated

temperature (K),bonds left from before heating,pieces,outcome
300,100%,1,holds its shape
700,100%,1,holds its shape
1100,100%,1,holds its shape
1600,100%,1,holds its shape
2200,100%,1,holds its shape


## Dog cut from silicon carbide, C14H36Si12, heated, 1.5 ps at each temperature

temperature (K)  bonds left from before heating  pieces  outcome
300              100%                            1       holds its shape
700              100%                            1       holds its shape
1100             100%                            1       holds its shape
1600             100%                            1       holds its shape
2200             100%                            1       holds its shape


## Pretzel cut from silicon, H134Si103, heated, 1.5 ps at each temperature

temperature (K),bonds left from before heating,pieces,outcome
300,100%,1,holds its shape
700,100%,1,holds its shape
1100,100%,1,holds its shape
1600,100%,1,holds its shape
2200,98%,1,holds its shape


## Six-legged bug cut from germanium, Ge55H58, heated, 1.5 ps at each temperature

| temperature (K) | bonds left from before heating | pieces | outcome |
| --- | --- | --- | --- |
| 300 | 100% | 1 | holds its shape |
| 700 | 100% | 1 | holds its shape |
| 1100 | 100% | 1 | holds its shape |
| 1600 | 100% | 1 | holds its shape |
| 2200 | 99% | 2 | loses a piece |

Pieces at the end of 2200 K: Ge55H57 and H